# Proton affinities, calculated (gas phase, 298.15 K, machine-learned potential, ±2 kJ/mol)

## C#Cc1c[nH]c2cc(O)ccc12

ion formed: atom, proton affinity (kJ/mol)
C#Cc1c[nH]c2cc([OH2+])ccc12: O, 765

## SC1C=C(CCl)C1

[SH2+]C1C=C(CCl)C1: S, 799

## NCc1ccc2cc(S)oc2c1

[NH3+]Cc1ccc2cc(S)oc2c1: N, 926
NCc1ccc2cc([SH2+])oc2c1: S, 784

## O=C(Cl)Cc1cccs1

[OH+]=C(Cl)Cc1cccs1: O, 777

## CN(Cc1ccc([N+](=O)[O-])cc1)C(=O)CCCO

CN(Cc1ccc([N+](=O)[O-])cc1)C(=[OH+])CCCO: O, 939

## FC(F)(F)c1cccc(NCc2ccccc2)c1

FC(F)(F)c1cccc([NH2+]Cc2ccccc2)c1: N, 908

## CC(=O)c1ccc2cc(Cl)oc2c1

CC(=[OH+])c1ccc2cc(Cl)oc2c1: O, 876